Deprotonation enthalpies (computed, gas phase, 298.15 K, ±1.8 kJ/mol)

Fc1ccc(S)s1

ion formed      atom  deprotonation enthalpy (kJ/mol)
Fc1ccc([S-])s1  S     1392

CCC(Cl)C=O

ion formed     atom  deprotonation enthalpy (kJ/mol)
CC[C-](Cl)C=O  C     1483